Electron affinities of radicals (calculated, gas phase, 298.15 K, ±0.4 kcal/mol):

radical: anion | electron affinity (kcal/mol)
- [O]c1ccco1: [O-]c1ccco1 | 40.5
- COOC[O]: COOC[O-] | 56.6